Distorted molecules: calculated positions (Å) and forces (eV/Å, ±0.009); atoms in the order of the SMILES, hydrogens last

Cc1ccc(C[C@H](N)c2ccccc2)cc1

Energy above the relaxed shape: 0.283 eV

33
positions, forces
C 2.976 2.294 4.041 -0.091 0.049 0.141
C 2.179 1.833 2.853 1.406 -0.279 -0.842
C 2.893 1.425 1.676 -6.889 0.033 0.249
C 2.067 1.030 0.569 1.479 0.261 0.720
C 0.673 1.029 0.601 0.234 0.092 0.231
C -0.135 0.555 -0.575 0.052 -0.004 -0.019
C -0.596 -0.902 -0.420 -0.012 0.007 0.010
N 0.582 -1.761 -0.339 0.023 -0.011 0.017
C -1.455 -1.300 -1.594 -0.011 0.005 0.018
C -2.844 -1.268 -1.489 -0.012 -0.019 -0.054
C -3.647 -1.581 -2.583 0.036 0.022 0.041
C -3.064 -1.932 -3.794 -0.006 -0.013 -0.025
C -1.677 -1.970 -3.906 -0.014 0.007 0.010
C -0.877 -1.656 -2.813 -0.029 -0.015 -0.011
C 0.044 1.436 1.779 -0.012 -0.009 -0.021
C 0.784 1.830 2.886 0.190 -0.082 -0.233
H 3.969 1.848 4.044 -0.004 0.000 0.007
H 2.480 2.028 4.973 0.018 0.013 0.027
H 3.099 3.378 4.030 -0.002 -0.003 0.007
H 3.889 1.417 1.630 3.681 -0.033 -0.167
H 2.575 0.715 -0.333 -0.108 -0.038 -0.115
H 0.455 0.626 -1.491 -0.008 -0.002 0.004
H -1.020 1.182 -0.698 -0.002 0.006 0.002
H -1.219 -0.953 0.484 0.005 -0.003 -0.010
H 1.150 -1.491 0.456 -0.006 0.010 -0.013
H 0.302 -2.722 -0.194 -0.009 -0.003 -0.007
H -3.301 -1.002 -0.545 -0.002 0.007 0.020
H -4.723 -1.555 -2.485 -0.017 -0.001 0.000
H -3.685 -2.179 -4.644 0.013 0.002 0.011
H -1.220 -2.247 -4.845 0.007 -0.002 -0.007
H 0.199 -1.695 -2.890 0.028 0.002 -0.004
H -1.039 1.447 1.826 0.003 0.002 0.008
H 0.272 2.143 3.787 0.058 0.000 0.001

C#CCOC(=O)/C=C/CC#N

Energy above the relaxed shape: 0.380 eV

18
positions, forces
C -1.148 1.274 4.470 2.688 0.253 -3.783
C -0.435 1.353 3.457 -3.097 -0.091 4.002
C 0.323 1.515 2.279 1.256 -0.886 -1.425
O -0.137 0.551 1.309 0.668 -0.520 -1.599
C 0.584 0.567 0.085 -1.046 1.496 2.623
O 1.465 1.377 -0.066 -0.095 -0.758 -0.537
C -0.005 -0.399 -0.852 1.160 0.739 0.633
C 0.564 -0.503 -2.028 0.753 0.016 -1.903
C 0.167 -1.454 -3.136 -0.778 0.265 0.793
C -0.943 -2.306 -2.682 -1.186 -1.013 -0.071
N -1.830 -2.994 -2.350 1.252 1.003 -0.360
H -1.728 1.141 5.315 -0.672 -0.113 1.033
H 1.374 1.324 2.482 0.171 -0.018 -0.002
H 0.276 2.483 1.832 -0.240 0.817 -0.077
H -0.777 -1.008 -0.508 -1.187 -0.771 0.436
H 1.400 0.152 -2.272 -0.160 -0.083 0.143
H -0.126 -0.919 -4.048 0.040 -0.053 0.261
H 0.995 -2.090 -3.384 0.474 -0.285 -0.169

C=C[C@H](OC/C=C/CC(=O)O)C(F)(F)F

Energy above the relaxed shape: 0.562 eV

26
positions, forces
C 1.829 -1.501 0.824 0.726 2.710 1.139
C 2.036 -0.204 1.251 -2.187 -2.122 -1.645
C 0.899 0.805 1.341 -0.347 -1.978 2.443
O 1.038 1.933 0.602 0.824 1.282 -0.564
C 1.045 1.706 -0.773 -1.625 -1.181 -1.873
C -0.375 1.217 -1.219 1.047 -1.071 -0.101
C -0.593 -0.029 -1.740 1.815 2.142 1.046
C -1.912 -0.522 -2.086 -0.702 -2.497 0.380
C -2.250 -1.834 -1.285 1.824 1.478 0.446
O -1.508 -2.332 -0.455 -0.772 0.283 -0.866
O -3.449 -2.301 -1.574 -0.481 -0.086 -0.350
C 0.790 1.295 2.826 -1.253 -0.858 -1.533
F -0.248 2.148 2.911 0.223 -0.265 0.383
F 1.859 1.904 3.246 0.962 0.601 0.382
F 0.564 0.248 3.640 -0.129 0.403 -0.163
H 2.670 -2.168 0.764 0.071 -0.223 -0.099
H 0.843 -1.849 0.607 -0.423 -0.247 -0.127
H 2.993 0.178 1.397 1.551 0.453 0.408
H -0.060 0.274 1.150 0.428 0.263 0.001
H 1.781 0.943 -1.133 -0.325 0.559 0.616
H 1.241 2.643 -1.282 0.201 0.172 0.260
H -1.188 1.908 -0.981 0.092 -0.279 -0.201
H 0.285 -0.688 -1.873 -0.658 0.351 0.018
H -2.703 0.167 -1.927 -0.627 0.753 0.356
H -1.984 -0.798 -3.124 0.028 -0.192 -0.582
H -3.549 -3.077 -1.023 -0.263 -0.454 0.226

C#CC/C=C/C=C\C=C/C(C)(C)C

Energy above the relaxed shape: 2.564 eV

31
positions, forces
C -0.358 -5.370 -0.364 1.015 -1.439 -6.770
C -0.369 -5.056 0.759 -0.809 1.863 6.015
C -0.552 -4.597 2.207 2.778 -1.397 -2.006
C -0.410 -3.136 2.396 -1.562 -2.476 4.711
C -0.345 -2.232 1.497 1.018 1.150 -4.942
C -0.264 -0.877 1.832 0.608 3.880 -0.535
C -0.076 0.199 0.994 -0.346 -4.395 -3.409
C 0.031 0.034 -0.522 0.260 0.672 0.847
C 0.180 1.024 -1.446 -0.001 0.227 2.495
C 0.314 2.536 -1.285 -1.719 -1.609 2.868
C -0.980 3.058 -0.579 -1.265 3.272 -5.259
C 0.433 3.135 -2.603 5.034 3.569 -0.735
C 1.473 2.871 -0.364 -2.956 3.875 -0.950
H -0.138 -5.566 -1.461 -0.659 0.248 2.305
H 0.286 -5.073 2.770 -0.468 0.168 -0.241
H -1.418 -5.063 2.594 -1.195 -0.012 0.443
H -0.522 -2.843 3.507 0.319 -0.261 -1.837
H -0.210 -2.489 0.376 -0.499 0.161 2.064
H -0.281 -0.568 2.855 -0.238 -0.340 0.772
H -0.076 1.173 1.261 0.083 2.586 1.547
H 0.071 -0.965 -0.957 -0.211 0.158 0.404
H 0.273 0.714 -2.423 0.147 -0.823 -2.141
H -0.912 4.257 -0.511 -0.195 -2.610 -0.023
H -1.166 2.668 0.340 -0.479 -1.158 2.541
H -1.931 2.834 -1.326 2.227 0.528 2.026
H 1.438 2.780 -3.149 -2.054 0.695 1.139
H -0.342 2.941 -3.246 -1.995 -0.368 -1.414
H 0.581 4.336 -2.461 -0.507 -2.739 -0.575
H 1.492 4.006 -0.312 0.196 -1.190 0.180
H 1.395 2.492 0.585 -0.427 -0.914 2.242
H 2.326 2.567 -0.762 3.893 -1.322 -1.762

COCC(=O)C#N

Energy above the relaxed shape: 0.267 eV

12
positions, forces
C 1.403 -0.445 -1.184 -2.456 0.173 -0.861
O 1.273 0.506 -0.182 -0.670 0.729 1.155
C -0.062 0.792 0.177 1.508 -1.928 -0.001
C -0.707 -0.290 1.020 1.146 -2.597 0.846
O -0.187 -1.372 1.351 -1.086 2.617 -0.877
C -2.072 0.013 1.473 0.895 -0.132 -0.425
N -3.158 0.288 1.730 -0.914 0.229 0.303
H 2.396 -0.533 -1.430 2.291 -0.147 -0.396
H 0.856 -0.097 -2.072 0.115 -0.124 -0.058
H 1.003 -1.407 -0.921 -0.129 -0.473 0.349
H -0.040 1.660 0.751 0.035 1.569 1.108
H -0.684 0.992 -0.657 -0.735 0.084 -1.143

CC(C)(C)[C@H]1C[C@@H]1Br

Energy above the relaxed shape: 0.257 eV

21
positions, forces
C 1.186 0.382 1.044 -1.126 1.971 -0.488
C -0.239 0.311 0.452 0.721 -0.496 0.306
C -0.804 1.689 0.290 0.923 2.088 0.229
C -1.079 -0.479 1.428 -1.138 -1.248 0.942
C -0.304 -0.364 -0.905 1.427 -0.449 0.647
C 0.790 -0.234 -1.935 0.918 0.955 0.144
C 0.601 -1.520 -1.220 0.427 -0.388 0.176
Br -0.107 -2.989 -2.207 -0.115 -0.196 -0.082
H 1.837 0.994 0.416 0.108 -0.172 0.031
H 1.121 0.883 2.013 0.016 -0.045 -0.049
H 1.583 -0.568 1.199 0.791 -1.589 0.177
H -0.803 2.251 1.266 -0.143 -0.570 -0.845
H -0.170 2.313 -0.415 -0.684 -0.765 0.694
H -1.809 1.671 -0.109 -0.291 -0.009 -0.023
H -2.132 -0.535 1.074 0.542 -0.005 0.168
H -0.746 -1.552 1.585 -0.141 1.229 -0.386
H -1.125 -0.023 2.445 0.188 -0.110 -0.730
H -1.283 -0.490 -1.288 -0.841 0.033 -0.362
H 0.502 -0.167 -2.970 -0.028 -0.068 -0.100
H 1.710 0.344 -1.677 -0.960 -0.530 -0.221
H 1.388 -1.880 -0.546 -0.593 0.364 -0.228